Acidities (computed, isolated molecules, 298.15 K, from a machine-learned potential, ±2 kJ/mol):

O=C1CCC(S)CC1

ion formed,atom,deprotonation enthalpy (kJ/mol)
O=C1CCC([S-])CC1,S,1436
O=C1[CH-]CC(S)CC1,C,1515

CN(C)c1ccc(O)o1

ion formed,atom,deprotonation enthalpy (kJ/mol)
CN(C)c1ccc([O-])o1,O,1428

N#CCOCC1CC1

ion formed,atom,deprotonation enthalpy (kJ/mol)
N#C[CH-]OCC1CC1,C,1563

NCC=CC(=O)CCO

ion formed,atom,deprotonation enthalpy (kJ/mol)
NCC=CC(=O)[CH-]CO,C,1475
NCC=CC(=O)CC[O-],O,1537

O=C(O)COC(=O)CS

ion formed,atom,deprotonation enthalpy (kJ/mol)
O=C(O)COC(=O)C[S-],S,1371
O=C([O-])COC(=O)CS,O,1390
O=C(O)COC(=O)[CH-]S,C,1443
O=C(O)[CH-]OC(=O)CS,C,1502